## Vibrations (computed, gas phase, harmonic)

### COc1cnccc1Br, C6H6BrNO

Frequencies (harmonic, cm-1): 94, 135, 157, 237, 278, 296, 328, 447, 499, 576, 590, 678, 741, 819, 839, 908, 975, 1052, 1090, 1096, 1182, 1198, 1230, 1265, 1288, 1333, 1442, 1483, 1509, 1515, 1524, 1601, 1618, 3030, 3102, 3168, 3185, 3200, 3216
Zero-point energy: 3.033 eV
Entropy at 298.15 K (vibrations below 60 cm^-1 counted as 60): 381.1 J/(mol K)
Rotational constants (GHz): 1.621, 0.940, 0.597

### COc1cnccc1C, C7H9NO

Frequencies (harmonic, cm-1): 95, 136, 168, 228, 246, 301, 322, 448, 497, 508, 579, 607, 744, 775, 842, 845, 911, 975, 1008, 1065, 1066, 1100, 1183, 1196, 1216, 1242, 1273, 1311, 1336, 1418, 1449, 1484, 1486, 1494, 1507, 1517, 1540, 1621, 1645, 3026, 3047, 3096, 3114, 3139, 3160, 3175, 3192, 3199
Zero-point energy: 4.063 eV
Entropy at 298.15 K (vibrations below 60 cm^-1 counted as 60): 372.9 J/(mol K)
Rotational constants (GHz): 2.505, 1.612, 0.993

### COc1cnccc1CN, C7H10N2O

Frequencies (harmonic, cm-1): 84, 99, 129, 198, 231, 283, 291, 337, 356, 462, 495, 535, 597, 625, 756, 779, 834, 852, 894, 914, 930, 978, 1059, 1094, 1108, 1151, 1184, 1198, 1217, 1238, 1272, 1305, 1335, 1378, 1399, 1450, 1484, 1492, 1507, 1518, 1535, 1618, 1641, 1666, 3028, 3059, 3099, 3108, 3161, 3173, 3189, 3199, 3500, 3585
Zero-point energy: 4.563 eV
Entropy at 298.15 K (vibrations below 60 cm^-1 counted as 60): 396.1 J/(mol K)
Rotational constants (GHz): 1.655, 1.385, 0.799

### COc1cnccc1F, C6H6FNO

Frequencies (harmonic, cm-1): 92, 175, 223, 255, 312, 336, 460, 491, 550, 602, 603, 751, 783, 842, 860, 906, 972, 1053, 1085, 1183, 1197, 1221, 1257, 1280, 1319, 1340, 1449, 1484, 1508, 1516, 1556, 1626, 1653, 3029, 3101, 3168, 3187, 3201, 3223
Zero-point energy: 3.090 eV
Entropy at 298.15 K (vibrations below 60 cm^-1 counted as 60): 359.0 J/(mol K)
Rotational constants (GHz): 2.537, 1.615, 0.993